Enthalpies of isomers (calculated, gas phase, 298.15 K)

**C8H11NO3 (±0.9 kJ/mol)**

isomer	relative enthalpy (kJ/mol)
C=C(CO/C=C/C(C)=O)C(N)=O	0.0
C=C(CO/C=C\C(C)=O)C(N)=O	1.5

**C7H11F3N2O2 (±1 kJ/mol)**

isomer	relative enthalpy (kJ/mol)
O/N=C\[C@H]1CNCC[C@@H]1OC(F)(F)F	0.0
O/N=C\[C@H]1CNCC[C@H]1OC(F)(F)F	0.5
O/N=C/[C@H]1CNCC[C@@H]1OC(F)(F)F	0.6
O/N=C/[C@H]1CNCC[C@H]1OC(F)(F)F	0.7

**C6H6F4O2 (±0.9 kJ/mol)**

isomer	relative enthalpy (kJ/mol)
O=C1[C@H](OC(F)(F)F)CC[C@H]1F	0.0
O=C1[C@H](F)CC[C@@H]1OC(F)(F)F	2.6

**C18H28BrN2O2P (±1.4 kJ/mol)**

isomer	relative enthalpy (kJ/mol)
C[P@](CCOc1ccccc1Br)N1CN[C@@H]2CCC[C@]2(CCO)C1	0.0
C[P@](CCOc1ccccc1Br)N1CN[C@H]2CCC[C@@]2(CCO)C1	7.8
C[P@](CCOc1ccccc1Br)N1CN[C@H]2CCC[C@]2(CCO)C1	16.4
C[P@](CCOc1ccccc1Br)N1CN[C@@H]2CCC[C@@]2(CCO)C1	19.5

**C6H10FNO (±1.7 kJ/mol)**

isomer	relative enthalpy (kJ/mol)
N#C[C@H](CF)CCCO	0.0
C/N=C(\CF)CC(C)=O	24.1
C/N=C(\CCF)[C@H]1CO1	141.2
C/N=C(/CF)C[C@H]1CO1	148.1

**C7H8O3 (±0.8 kJ/mol)**

isomer	relative enthalpy (kJ/mol)
C=C/C=C/C(=O)OC(C)=O	0.0
C=C/C=C\C(=O)OC(C)=O	6.9

**C11H16 (±0.9 kJ/mol)**

isomer	relative enthalpy (kJ/mol)
C#C[C@H]1CC[C@H]2CC[C@H]2CC1	0.0
C#C[C@@H]1CC[C@H]2CC[C@H]2CC1	0.6
C#CC1CC[C@H]2CC[C@@H]2CC1	5.3

**C8H10BF (±1.9 kJ/mol)**

isomer	relative enthalpy (kJ/mol)
FCCBc1ccccc1	0.0
FCBCc1ccccc1	19.5